**Enthalpies of isomers (calculated, isolated molecules, 298.15 K)**

C6H11FN2OS (±0.02 eV)

isomer                             relative enthalpy (eV)
CN[C@@]1(/C=N/O)CCS[C@H]1F         2.717
NC(=O)[C@@H]1SCC[C@@H](F)[C@@H]1N  0.000

C8H16N2 (±0.009 eV)

isomer                    relative enthalpy (eV)
C1CC[C@@H]2CNC[C@H]2NC1   0.119
C1CC[C@@H]2CNC[C@@H]2NC1  0.000

C4H4ClF3O (±0.008 eV)

isomer             relative enthalpy (eV)
FC(F)(F)OC/C=C/Cl  0.010
FC(F)(F)OC/C=C\Cl  0.000

C11H12OS (±0.01 eV)

isomer                   relative enthalpy (eV)
CC(=O)C/C=C\C=C/c1cccs1  0.158
CC(=O)C/C=C/C=C\c1cccs1  0.121
CC(=O)C/C=C\C=C\c1cccs1  0.025
CC(=O)C/C=C/C=C/c1cccs1  0.000